Calculated bond dissociation enthalpies (gas phase, 298.15 K, ±2 kJ/mol):

CC(C)(CO)C(F)(F)F

bond	radicals formed	bond dissociation enthalpy (kJ/mol)
C-F	CC(C)(CO)[C](F)F + fluorine atom ([F])	534
O-H	CC(C)(C[O])C(F)(F)F + hydrogen atom ([H])	439
C-H	[CH2]C(C)(CO)C(F)(F)F + hydrogen atom ([H])	431
C-C	C[C](C)CO + F[C](F)F	412
C-H	CC(C)([CH]O)C(F)(F)F + hydrogen atom ([H])	401
C-O	[CH2]C(C)(C)C(F)(F)F + hydroxyl radical ([OH])	396
C-C	methyl radical ([CH3]) + C[C](CO)C(F)(F)F	377
C-C	C[C](C)C(F)(F)F + [CH2]O	356

CC(C)(CO)CC(=O)O

bond	radicals formed	bond dissociation enthalpy (kJ/mol)
C-O	CC(C)(CO)C[C]=O + hydroxyl radical ([OH])	463
O-H	CC(C)(CO)CC([O])=O + hydrogen atom ([H])	460
O-H	CC(C)(C[O])CC(=O)O + hydrogen atom ([H])	443
C-H	[CH2]C(C)(CO)CC(=O)O + hydrogen atom ([H])	428
C-O	[CH2]C(C)(C)CC(=O)O + hydroxyl radical ([OH])	409
C-H	CC(C)([CH]O)CC(=O)O + hydrogen atom ([H])	408
C-H	CC(C)([CH]C(=O)O)CO + hydrogen atom ([H])	405
C-C	[CH2]C(C)(C)CO + O=[C]O	396
C-C	methyl radical ([CH3]) + C[C](CO)CC(=O)O	369
C-C	C[C](C)CC(=O)O + [CH2]O	359
C-C	C[C](C)CO + [CH2]C(=O)O	358

CC(C)(CO)CC(N)=O

bond	radicals formed	bond dissociation enthalpy (kJ/mol)
N-H	CC(C)(CO)CC([NH])=O + hydrogen atom ([H])	469
O-H	CC(C)(C[O])CC(N)=O + hydrogen atom ([H])	445
C-H	[CH2]C(C)(CO)CC(N)=O + hydrogen atom ([H])	422
C-N	CC(C)(CO)C[C]=O + amino radical ([NH2])	419
C-O	[CH2]C(C)(C)CC(N)=O + hydroxyl radical ([OH])	411
C-H	CC(C)([CH]C(N)=O)CO + hydrogen atom ([H])	407
C-H	CC(C)([CH]O)CC(N)=O + hydrogen atom ([H])	391
C-C	[CH2]C(C)(C)CO + N[C]=O	374
C-C	methyl radical ([CH3]) + C[C](CO)CC(N)=O	363
C-C	C[C](C)CC(N)=O + [CH2]O	361
C-C	C[C](C)CO + [CH2]C(N)=O	361

CC(C)(CO)CC1CC1

bond	radicals formed	bond dissociation enthalpy (kJ/mol)
C-H	CC(C)(CO)CC1[CH]C1 + hydrogen atom ([H])	455
C-H	CC(C)(CO)C[C]1CC1 + hydrogen atom ([H])	442
O-H	CC(C)(C[O])CC1CC1 + hydrogen atom ([H])	436
C-H	[CH2]C(C)(CO)CC1CC1 + hydrogen atom ([H])	425
C-C	[CH2]C(C)(C)CO + [CH]1CC1	411
C-H	CC(C)([CH]C1CC1)CO + hydrogen atom ([H])	404
C-H	CC(C)([CH]O)CC1CC1 + hydrogen atom ([H])	401
C-O	[CH2]C(C)(C)CC1CC1 + hydroxyl radical ([OH])	398
C-C	methyl radical ([CH3]) + C[C](CO)CC1CC1	367
C-C	C[C](C)CC1CC1 + [CH2]O	354
C-C	C[C](C)CO + [CH2]C1CC1	353